**Tautomers, computed (gas phase, 298.15 K, from a machine-learned potential, ±2 kJ/mol)**

| tautomer A | tautomer B | ΔH (A to B) (kJ/mol) | ΔG (A to B) (kJ/mol) |
| --- | --- | --- | --- |
| COC(=O)COC(=O)NCC(C)=O | C=C(O)CN=C(O)OC=C(O)OC | 234.9 | 240.6 |
| COC(=O)COC(=O)NCC(C)=O | COC(O)=COC(O)=NC=C(C)O | 225.1 | 228.7 |
| COC(=O)COC(=O)NCC(C)=O | C=C(O)CN=C(O)OCC(=O)OC | 129.9 | 136.3 |
| COC(=O)COC(=O)NCC(C)=O | COC(O)=COC(=O)NCC(C)=O | 111.4 | 110.8 |
| COC(=O)COC(=O)NCC(F)(F)F | COC(O)=COC(O)=NCC(F)(F)F | 193.8 | 193.1 |
| COC(=O)COC(=O)NCC(F)(F)F | COC(O)=COC(=O)NCC(F)(F)F | 118.4 | 116.8 |
| COC(=O)COC(=O)NCC(F)(F)F | COC(=O)COC(O)=NCC(F)(F)F | 80.4 | 81.2 |